Computed effects of one substituent (isolated molecules, 298.15 K, machine-learned potential, ±0.5 kcal/mol)

Bond dissociation enthalpy:

substituent	molecule	product	bond dissociation enthalpy (kcal/mol)
cyclopropyl	[N-]=[N+]=CCCCC1CC1	[N-]=[N+]=C[CH]CCC1CC1 + [H]	73.2
H	CCCC=[N+]=[N-]	CC[CH]C=[N+]=[N-] + [H]	73.8
methylsulfonyl	CS(=O)(=O)CCCC=[N+]=[N-]	CS(=O)(=O)CC[CH]C=[N+]=[N-] + [H]	73.9
fluoro	[N-]=[N+]=CCCCF	[N-]=[N+]=C[CH]CCF + [H]	73.9
nitro	[N-]=[N+]=CCCC[N+](=O)[O-]	[N-]=[N+]=C[CH]CC[N+](=O)[O-] + [H]	74.1
methylthio	CSCCCC=[N+]=[N-]	CSCC[CH]C=[N+]=[N-] + [H]	74.1
methoxycarbonyl	COC(=O)CCCC=[N+]=[N-]	COC(=O)CC[CH]C=[N+]=[N-] + [H]	74.3
bromo	[N-]=[N+]=CCCCBr	[N-]=[N+]=C[CH]CCBr + [H]	74.7

Deprotonation enthalpy:

substituent	molecule	product	deprotonation enthalpy (kcal/mol)
phenoxy	OC(CCF)Oc1ccccc1	[O-]C(CCF)Oc1ccccc1	349.1
fluoro	OC(F)CCF	[O-]C(F)CCF	351.9
cyanomethyl	N#CCC(O)CCF	N#CCC([O-])CCF	354.7
4-chlorophenyl	OC(CCF)c1ccc(Cl)cc1	[O-]C(CCF)c1ccc(Cl)cc1	357.4
hydroxy	OC(O)CCF	[O-]C(O)CCF	358.8
methoxy	COC(O)CCF	COC([O-])CCF	359.8
trimethylsilyl	C[Si](C)(C)C(O)CCF	C[Si](C)(C)C([O-])CCF	364.9
tert-butyl	CC(C)(C)C(O)CCF	CC(C)(C)C([O-])CCF	365.2
vinyl	C=CC(O)CCF	C=CC([O-])CCF	365.4
H	OCCCF	[O-]CCCF	371.2

Proton affinity:

substituent	molecule	product	proton affinity (kcal/mol)
cyano	N#Cc1nccc(C2CC2)n1	N#Cc1nc(C2CC2)cc[nH+]1	209.2
trifluoromethyl	FC(F)(F)c1nccc(C2CC2)n1	FC(F)(F)c1nc(C2CC2)cc[nH+]1	213.6
methylsulfonyl	CS(=O)(=O)c1nccc(C2CC2)n1	CS(=O)(=O)c1nc(C2CC2)cc[nH+]1	217.7
formyl	O=Cc1nccc(C2CC2)n1	O=Cc1nc(C2CC2)cc[nH+]1	221.1
H	c1cc(C2CC2)ncn1	c1cc(C2CC2)nc[nH+]1	221.5
4-fluorophenyl	Fc1ccc(-c2nccc(C3CC3)n2)cc1	Fc1ccc(-c2nc(C3CC3)cc[nH+]2)cc1	224.7
amino	Nc1nccc(C2CC2)n1	Nc1nc(C2CC2)cc[nH+]1	226.5
methoxycarbonyl	COC(=O)c1nccc(C2CC2)n1	COC(=O)c1nc(C2CC2)cc[nH+]1	226.5
carbamoyl	NC(=O)c1nccc(C2CC2)n1	NC(=O)c1nc(C2CC2)cc[nH+]1	226.9
benzyl	c1ccc(Cc2nccc(C3CC3)n2)cc1	c1ccc(Cc2nc(C3CC3)cc[nH+]2)cc1	231.1
acetamido	CC(=O)Nc1nccc(C2CC2)n1	CC(=O)Nc1nc(C2CC2)cc[nH+]1	233.0